Calculated conformers (gas phase, atoms numbered as in the SMILES, hydrogens last, from a machine-learned potential, ±0.4 kJ/mol)

**N#Cc1cc(C(=O)C[C@H]2C[C@@H]2NN)c[nH]1**

conformer,shape,relative energy (kJ/mol)
1,C4-C5-C6-O7 -179°; C5-C6-C8-C9 179°; C6-C8-C9-C10 -155°; C10-C11-N12-N13 -157°; C11-N12-N13-H24 76°,0.0
2,C4-C5-C6-O7 0°; C5-C6-C8-C9 179°; C6-C8-C9-C10 -154°; C10-C11-N12-N13 -156°; C11-N12-N13-H24 76°,1.8
3,C4-C5-C6-O7 179°; C5-C6-C8-C9 -79°; C6-C8-C9-C10 -146°; C10-C11-N12-N13 -156°; C11-N12-N13-H24 85°,2.3
4,C4-C5-C6-O7 0°; C5-C6-C8-C9 -177°; C6-C8-C9-C10 -150°; C10-C11-N12-N13 92°; C11-N12-N13-H24 33°,5.0
5,C4-C5-C6-O7 180°; C5-C6-C8-C9 -179°; C6-C8-C9-C10 86°; C10-C11-N12-N13 88°; C11-N12-N13-H24 -84°,7.4

**CC(=O)NCC(=N)OCc1ccc(Cl)cc1**

conformer,shape,relative energy (kJ/mol)
1,C1-C2-N4-C5 166°; C2-N4-C5-C6 -74°; N4-C5-C6-N7 100°; C5-C6-O8-C9 157°; C6-O8-C9-C10 -79°,0.0
2,C1-C2-N4-C5 -175°; C2-N4-C5-C6 -99°; N4-C5-C6-N7 6°; C5-C6-O8-C9 -177°; C6-O8-C9-C10 180°,2.4
3,C1-C2-N4-C5 180°; C2-N4-C5-C6 82°; N4-C5-C6-N7 -68°; C5-C6-O8-C9 179°; C6-O8-C9-C10 -177°; hydrogen bond N7-H···O3 2.29 Å,6.4
4,C1-C2-N4-C5 180°; C2-N4-C5-C6 -179°; N4-C5-C6-N7 1°; C5-C6-O8-C9 -180°; C6-O8-C9-C10 179°,6.9

**Cc1ccc([C@H]2CC=CC(=O)C2)cc1**

conformer,shape,relative energy (kJ/mol)
1,C4-C5-C6-C7 -64°,0.0
2,C4-C5-C6-C7 66°,4.9
3,C4-C5-C6-C7 -114°,5.1

**C#Cc1ccc(C(=O)CS(C)(=O)=O)[nH]1**

conformer,shape,relative energy (kJ/mol)
1,C5-C6-C7-O8 -176°; C6-C7-C9-S10 -96°; C7-C9-S10-C11 -65°,0.0
2,C5-C6-C7-O8 -17°; C6-C7-C9-S10 81°; C7-C9-S10-C11 50°; hydrogen bond N14-H···O12 1.99 Å,3.6
3,C5-C6-C7-O8 179°; C6-C7-C9-S10 -75°; C7-C9-S10-C11 -158°,11.4
4,C5-C6-C7-O8 -175°; C6-C7-C9-S10 97°; C7-C9-S10-C11 -64°,13.2
5,C5-C6-C7-O8 10°; C6-C7-C9-S10 -71°; C7-C9-S10-C11 -163°; hydrogen bond N14-H···O12 1.92 Å,13.4

**C=C[C@H](C)S/C=C\F**

conformer,shape,relative energy (kJ/mol)
1,C1-C2-C3-C4 -125°; C2-C3-S5-C6 -62°; C3-S5-C6-C7 -160°,0.0
2,C1-C2-C3-C4 7°; C2-C3-S5-C6 62°; C3-S5-C6-C7 155°,1.8
3,C1-C2-C3-C4 -129°; C2-C3-S5-C6 -59°; C3-S5-C6-C7 -41°,2.3
4,C1-C2-C3-C4 4°; C2-C3-S5-C6 -164°; C3-S5-C6-C7 -155°,6.9
5,C1-C2-C3-C4 -125°; C2-C3-S5-C6 -175°; C3-S5-C6-C7 -155°,7.8

**O=C(O)N1CCN(O)CC1**

conformer,shape,relative energy (kJ/mol)
1,O1-C2-O3-H11 0°; O1-C2-N4-C5 173°; C6-N7-O8-H16 -123°,0.0
2,O1-C2-O3-H11 0°; O1-C2-N4-C5 -174°; C6-N7-O8-H16 -122°,4.6
3,O1-C2-O3-H11 1°; O1-C2-N4-C5 178°; C6-N7-O8-H16 -125°,25.4